# Calculated vibrations (isolated molecules, harmonic)

## C=C(C)[C@@H]1CC[C@@H](Oc2ccccc2)CC1, C15H20O

Frequencies (harmonic, cm-1): 22, 30, 46, 77, 120, 158, 187, 210, 229, 240, 250, 316, 333, 380, 420, 443, 466, 486, 511, 520, 541, 594, 605, 629, 704, 733, 764, 791, 803, 833, 837, 859, 899, 914, 915, 922, 976, 978, 988, 996, 1013, 1016, 1031, 1045, 1058, 1066, 1078, 1092, 1107, 1120, 1153, 1170, 1177, 1193, 1243, 1263, 1277, 1282, 1320, 1325, 1326, 1333, 1341, 1349, 1360, 1376, 1391, 1399, 1416, 1418, 1457, 1488, 1491, 1493, 1496, 1499, 1504, 1512, 1532, 1635, 1652, 1698, 3007, 3010, 3022, 3028, 3037, 3037, 3041, 3078, 3083, 3094, 3097, 3098, 3127, 3138, 3182, 3189, 3204, 3211, 3219, 3226
Zero-point energy: 198.8 kcal/mol
Entropy at 298.15 K (vibrations below 60 cm^-1 counted as 60): 508.5 J/(mol K)
Rotational constants (GHz): 1.680, 0.210, 0.200

## C=C(C)[C@@H]1CC[C@H]([S@](C)=O)CC1, C10H18OS

Frequencies (harmonic, cm-1): 39, 54, 71, 151, 169, 197, 218, 226, 243, 282, 322, 354, 380, 392, 417, 433, 466, 498, 515, 645, 698, 700, 731, 801, 823, 849, 907, 914, 919, 944, 950, 968, 979, 1020, 1026, 1052, 1063, 1099, 1104, 1109, 1121, 1171, 1197, 1208, 1267, 1274, 1311, 1318, 1329, 1340, 1370, 1374, 1381, 1394, 1405, 1416, 1451, 1454, 1479, 1487, 1491, 1496, 1500, 1505, 1517, 1699, 2997, 3016, 3023, 3027, 3030, 3033, 3046, 3054, 3080, 3083, 3086, 3095, 3107, 3127, 3151, 3154, 3162, 3241
Zero-point energy: 166.1 kcal/mol
Entropy at 298.15 K (vibrations below 60 cm^-1 counted as 60): 470.0 J/(mol K)
Rotational constants (GHz): 1.513, 0.474, 0.469

## C=C(C)[C@@H]1CC[C@H](c2ccccc2)CC1, C15H20

Frequencies (harmonic, cm-1): 34, 44, 67, 101, 148, 182, 219, 252, 288, 296, 331, 390, 395, 411, 428, 463, 472, 514, 537, 614, 628, 662, 701, 712, 771, 787, 799, 838, 859, 870, 911, 914, 916, 939, 951, 978, 987, 1004, 1016, 1022, 1028, 1051, 1054, 1062, 1092, 1094, 1108, 1128, 1172, 1172, 1200, 1208, 1218, 1246, 1267, 1297, 1310, 1326, 1336, 1346, 1360, 1369, 1381, 1387, 1395, 1410, 1416, 1450, 1484, 1487, 1488, 1494, 1498, 1500, 1517, 1533, 1631, 1653, 1696, 2994, 3002, 3023, 3026, 3027, 3032, 3041, 3075, 3076, 3086, 3090, 3093, 3123, 3150, 3168, 3171, 3184, 3193, 3205, 3237
Zero-point energy: 196.3 kcal/mol
Entropy at 298.15 K (vibrations below 60 cm^-1 counted as 60): 481.9 J/(mol K)
Rotational constants (GHz): 1.358, 0.313, 0.297

## C=C(C)C1CCCCC1 (isopropenylcyclohexane), C9H16

Frequencies (harmonic, cm-1): 24, 118, 170, 196, 235, 273, 310, 367, 440, 463, 497, 537, 545, 730, 785, 801, 850, 872, 907, 911, 920, 940, 984, 1016, 1053, 1060, 1065, 1077, 1091, 1119, 1169, 1208, 1262, 1294, 1297, 1322, 1329, 1333, 1369, 1377, 1387, 1387, 1393, 1417, 1456, 1486, 1490, 1491, 1495, 1497, 1504, 1511, 1697, 3006, 3016, 3017, 3021, 3022, 3025, 3036, 3070, 3073, 3073, 3074, 3081, 3098, 3126, 3138, 3225
Zero-point energy: 145.3 kcal/mol
Entropy at 298.15 K (vibrations below 60 cm^-1 counted as 60): 391.3 J/(mol K)
Rotational constants (GHz): 3.006, 1.022, 0.951

## C=C[C@@H]1CC[C@H](C(=O)O)CC1, C9H14O2

Frequencies (harmonic, cm-1): 31, 64, 68, 180, 192, 228, 282, 316, 334, 386, 418, 450, 494, 596, 624, 662, 693, 741, 800, 825, 840, 926, 932, 938, 954, 956, 1023, 1033, 1055, 1067, 1097, 1110, 1148, 1166, 1190, 1221, 1265, 1290, 1310, 1321, 1325, 1343, 1346, 1367, 1379, 1385, 1391, 1429, 1470, 1486, 1497, 1498, 1512, 1689, 1812, 3019, 3020, 3028, 3040, 3042, 3054, 3081, 3082, 3096, 3099, 3139, 3151, 3233, 3768
Zero-point energy: 137.2 kcal/mol
Entropy at 298.15 K (vibrations below 60 cm^-1 counted as 60): 427.8 J/(mol K)
Rotational constants (GHz): 2.304, 0.606, 0.577